Vibrations (computed, gas phase, harmonic):

CO[C@](O)(Cc1ccncc1)P(C)C, C10H16NO2P:

Frequencies (harmonic, cm-1): 34, 44, 59, 65, 77, 154, 158, 176, 200, 216, 234, 244, 265, 315, 327, 362, 373, 386, 415, 418, 502, 566, 609, 678, 689, 718, 736, 769, 820, 825, 844, 879, 891, 893, 915, 960, 979, 988, 1004, 1009, 1036, 1093, 1093, 1109, 1169, 1188, 1209, 1234, 1239, 1248, 1284, 1306, 1316, 1331, 1372, 1377, 1446, 1466, 1470, 1475, 1478, 1482, 1489, 1496, 1524, 1530, 1608, 1646, 3031, 3034, 3041, 3073, 3115, 3116, 3119, 3128, 3132, 3141, 3150, 3168, 3174, 3186, 3207, 3744
Zero-point energy: 6.762 eV
Entropy at 298.15 K (vibrations below 60 cm^-1 counted as 60): 525.9 J/(mol K)
Rotational constants (GHz): 1.192, 0.365, 0.334

C=C[C@H]1C(=O)NC(=O)[C@H]1C(=O)OC, C8H9NO4:

Frequencies (harmonic, cm-1): 24, 38, 61, 116, 132, 155, 156, 216, 230, 257, 329, 347, 375, 455, 535, 582, 604, 638, 659, 687, 721, 793, 826, 853, 928, 946, 952, 995, 1022, 1024, 1081, 1177, 1185, 1197, 1216, 1230, 1236, 1280, 1302, 1328, 1358, 1377, 1380, 1466, 1480, 1497, 1506, 1696, 1787, 1809, 1852, 3052, 3071, 3141, 3148, 3157, 3185, 3190, 3244, 3626
Zero-point energy: 4.582 eV
Entropy at 298.15 K (vibrations below 60 cm^-1 counted as 60): 467.3 J/(mol K)
Rotational constants (GHz): 1.030, 0.737, 0.507